Calculated conformers of COC(=O)CNC(=O)CC#N (isolated molecules, atoms numbered as in the SMILES, hydrogens last, ±0.1 kcal/mol)

conformer: shape, ΔE (kcal/mol)
- 1: C1-O2-C3-O4 0°; O2-C3-C5-N6 -180°; C3-C5-N6-C7 -179°; C5-N6-C7-O8 0°; N6-C7-C9-C10 5°, 0.00
- 2: C1-O2-C3-O4 0°; O2-C3-C5-N6 -173°; C3-C5-N6-C7 74°; C5-N6-C7-O8 11°; N6-C7-C9-C10 1°, 0.47
- 3: C1-O2-C3-O4 2°; O2-C3-C5-N6 9°; C3-C5-N6-C7 74°; C5-N6-C7-O8 6°; N6-C7-C9-C10 4°, 1.65
- 4: C1-O2-C3-O4 0°; O2-C3-C5-N6 -5°; C3-C5-N6-C7 -176°; C5-N6-C7-O8 0°; N6-C7-C9-C10 0°, 1.75

19
COC(=O)CNC(=O)CC#N conformer 1, 0.00 kcal/mol
C 3.414 -0.312 1.724
O 2.659 0.193 0.613
C 1.362 -0.103 0.646
O 0.825 -0.740 1.516
C 0.649 0.463 -0.554
N -0.745 0.116 -0.469
C -1.593 0.501 -1.439
O -1.249 1.141 -2.415
C -3.056 0.089 -1.289
C -3.384 -0.582 -0.036
N -3.591 -1.109 0.972
H 3.355 -1.397 1.753
H 4.433 0.015 1.554
H 3.027 0.094 2.654
H 1.102 0.067 -1.463
H 0.789 1.544 -0.581
H -1.045 -0.406 0.340
H -3.295 -0.563 -2.127
H -3.658 0.989 -1.396

19
COC(=O)CNC(=O)CC#N conformer 2, 0.47 kcal/mol
C 1.086 -3.424 0.517
O -0.064 -2.567 0.552
C 0.217 -1.264 0.468
O 1.323 -0.806 0.374
C -1.060 -0.445 0.534
N -0.813 0.947 0.280
C -0.558 1.337 -0.991
O -0.716 0.620 -1.957
C -0.075 2.772 -1.190
C 0.065 3.545 0.039
N 0.159 4.095 1.052
H 1.738 -3.210 1.360
H 0.698 -4.434 0.578
H 1.634 -3.276 -0.408
H -1.504 -0.567 1.520
H -1.757 -0.832 -0.204
H -0.485 1.526 1.035
H 0.886 2.717 -1.698
H -0.774 3.266 -1.861

19
COC(=O)CNC(=O)CC#N conformer 3, 1.65 kcal/mol
C -1.974 -1.191 1.858
O -1.107 -0.812 0.780
C -0.311 -1.794 0.350
O -0.317 -2.917 0.780
C 0.605 -1.363 -0.781
N 0.626 0.049 -1.060
C 1.267 0.883 -0.212
O 1.932 0.502 0.730
C 1.156 2.380 -0.499
C 0.275 2.723 -1.609
N -0.441 2.921 -2.495
H -2.538 -0.300 2.104
H -2.635 -1.994 1.543
H -1.386 -1.525 2.708
H 0.297 -1.901 -1.675
H 1.604 -1.697 -0.513
H -0.021 0.429 -1.728
H 2.161 2.749 -0.697
H 0.805 2.858 0.413

19
COC(=O)CNC(=O)CC#N conformer 4, 1.75 kcal/mol
C 1.843 -2.320 -1.291
O 1.086 -1.205 -0.795
C 1.028 -0.155 -1.625
O 1.560 -0.112 -2.700
C 0.227 0.991 -1.057
N -0.393 0.670 0.206
C -1.210 1.562 0.796
O -1.464 2.656 0.329
C -1.840 1.145 2.125
C -1.468 -0.188 2.584
N -1.132 -1.252 2.885
H 1.788 -3.074 -0.516
H 2.871 -2.020 -1.471
H 1.406 -2.681 -2.218
H 0.898 1.845 -0.958
H -0.524 1.272 -1.794
H -0.202 -0.225 0.625
H -1.552 1.885 2.869
H -2.921 1.206 2.006